Conformers of O=C(Nc1nnsn1)[C@]12CCCN[C@H]1[C@@H]1NCNCC[C@@H]1CN2, computed (gas phase, atoms numbered as in the SMILES, hydrogens last, ±0.4 kJ/mol)

conformer: shape | ΔE (kJ/mol)
1: O1-C2-N3-C4 -1°; C2-N3-C4-N5 174°; O1-C2-C9-C10 85°; hydrogen bond N3-H···N23 2.05 Å | 0.00
2: O1-C2-N3-C4 1°; C2-N3-C4-N5 -17°; O1-C2-C9-C10 -88°; hydrogen bond N3-H···N13 1.90 Å; hydrogen bond N23-H···O1 2.17 Å | 1.52
3: O1-C2-N3-C4 2°; C2-N3-C4-N5 -33°; O1-C2-C9-C10 89°; hydrogen bond N3-H···N23 2.05 Å | 6.35
4: O1-C2-N3-C4 0°; C2-N3-C4-N5 -176°; O1-C2-C9-C10 37°; C2 on C9 axial; N23 on C9 equatorial; C15 on C14 axial; C2 on C9 equatorial; C10 on C9 axial; N13 on C14 equatorial; N16 on C15 equatorial; C20 on C21 axial; hydrogen bond N3-H···N23 2.04 Å | 7.23
5: O1-C2-N3-C4 -1°; C2-N3-C4-N5 171°; O1-C2-C9-C10 94°; hydrogen bond N3-H···N23 2.09 Å | 21.37